Computed interaction energies (isolated molecules, molecules kept rigid in the shapes that they have in contact, zero with the same shapes far apart, machine-learned potential, ±0.4 kJ/mol)

[C-]#N and CBr, N···C:

distance (Å): energy (kJ/mol)
- 2.58: -33
- 2.78: -43
- 2.98: -45
- 3.18: -44
- 3.38: -41
- 3.68: -36
- 3.98: -31
- 4.48: -24
- 4.98: -19
- 5.98: -13
- 6.98: -9
- 8.98: -5

CC(C)Cl and COC=O, Cl···C:

- 3.36: -7
- 3.56: -15
- 3.76: -16
- 3.96: -15
- 4.16: -13
- 4.46: -10
- 4.76: -8
- 5.26: -5
- 5.76: -3
- 6.76: -2
- 7.76: -1
- 9.76: 0

P/C=C/[C@@H]1CO1 and CO, O···H:

- 1.53: -5
- 1.73: -23
- 1.93: -27
- 2.13: -25
- 2.33: -22
- 2.63: -16
- 2.93: -11
- 3.43: -7
- 3.93: -4
- 4.93: -2
- 5.93: -1
- 7.93: 0

COC[C@@H](C)F and O=c1cccc[nH]1, F···H:

- 1.49: -14
- 1.69: -33
- 1.89: -37
- 2.09: -35
- 2.29: -31
- 2.59: -24
- 2.89: -18
- 3.39: -11
- 3.89: -7
- 4.89: -4
- 5.89: -2
- 7.89: -1

CSCCC#N and Nc1ccccc1, C···C:

- 2.88: -22
- 3.08: -35
- 3.28: -38
- 3.48: -36
- 3.68: -32
- 3.98: -26
- 4.28: -20
- 4.78: -13
- 5.28: -9
- 6.28: -4
- 7.28: -2
- 9.28: -1

C[P@@H]C(F)(F)F and Fc1ccccc1, P···C:

- 3.57: -9
- 3.77: -16
- 3.97: -17
- 4.17: -17
- 4.37: -15
- 4.67: -11
- 4.97: -9
- 5.47: -5
- 5.97: -4
- 6.97: -2
- 7.97: -1
- 9.97: 0